Proton affinities, calculated (gas phase, 298.15 K, ±1.9 kJ/mol):

CC(C#N)CC(F)(F)F:

{"ion_formed": "CC(C#[NH+])CC(F)(F)F", "atom": "N", "proton_affinity_kj_per_mol": 785.8}

CC(C#N)CC(N)=O:

{"ion_formed": "CC(C#N)CC(N)=[OH+]", "atom": "O", "proton_affinity_kj_per_mol": 860.6}

CC(C#N)CC1CC1:

{"ion_formed": "CC(C#[NH+])CC1CC1", "atom": "N", "proton_affinity_kj_per_mol": 814.8}

CC(C#N)CN(C)C:

{"ion_formed": "CC(C#N)C[NH+](C)C", "atom": "N", "proton_affinity_kj_per_mol": 938.0}
{"ion_formed": "CC(C#[NH+])CN(C)C", "atom": "N", "proton_affinity_kj_per_mol": 826.4}

CC(C#N)CS:

{"ion_formed": "CC(C#[NH+])CS", "atom": "N", "proton_affinity_kj_per_mol": 799.8}
{"ion_formed": "CC(C#N)C[SH2+]", "atom": "S", "proton_affinity_kj_per_mol": 768.4}

CC(C)C(=O)N=[N+]=[N-]:

{"ion_formed": "CC(C)C(=[OH+])N=[N+]=[N-]", "atom": "O", "proton_affinity_kj_per_mol": 822.4}

CC(C)C(C)CC#N:

{"ion_formed": "CC(C)C(C)CC#[NH+]", "atom": "N", "proton_affinity_kj_per_mol": 808.7}